# Enthalpies of isomers of C6H8F2O2 (computed, gas phase, 298.15 K, machine-learned potential, ±1.9 kJ/mol)

isomer: ΔH relative to the lowest isomer listed (kJ/mol)
CC(=O)C[C@@H]1O[C@H]1C(F)F: 114
C=C[C@@H](CF)OC(=O)CF: 90
COC(=O)[C@@H]1C[C@H]1C(F)F: 47
C=CCOC(=O)CC(F)F: 37
C=C[C@@H](OC(C)=O)C(F)F: 30
O=C(O)C[C@@H]1C[C@H]1C(F)F: 10
O=C1OC[C@@H](CF)[C@@H]1CF: 4
O=C(O)[C@@H]1CC[C@H]1C(F)F: 0